Distorted molecules, computed positions (Å), relaxed positions (Å), forces (eV/Å, ±0.009) and work on the way back, half of force times distance (eV). Atoms in the order of the SMILES, hydrogens last

**CC(=O)C(=O)/C=C/[C@H](O)Oc1ccccc1**

atom,x (Å),y (Å),z (Å),x0 (Å),y0 (Å),z0 (Å),Fx (eV/Å),Fy (eV/Å),Fz (eV/Å),work (eV)
C1,-3.064,4.678,-0.786,-3.072,4.687,-0.767,0.026,1.043,1.117,0.015
C2,-2.566,3.270,-0.527,-2.576,3.300,-0.497,-0.465,1.264,0.651,0.031
O3,-3.250,2.415,-0.016,-3.251,2.416,-0.020,0.032,-0.286,-0.136,0.000
C4,-1.106,3.030,-0.852,-1.113,3.017,-0.873,-0.152,-1.271,-0.100,0.010
O5,-0.469,3.901,-1.386,-0.456,3.895,-1.394,0.472,0.609,-0.218,0.002
C6,-0.589,1.669,-0.548,-0.601,1.662,-0.569,1.019,-0.487,0.028,-0.005
C7,0.703,1.379,-0.914,0.654,1.344,-0.891,-3.046,-1.834,1.835,0.128
C8,1.304,-0.013,-0.677,1.288,0.006,-0.671,-0.959,1.566,-0.135,0.022
O9,1.792,-0.486,-1.868,1.814,-0.492,-1.874,0.667,-0.652,-0.677,0.011
O10,0.329,-0.856,-0.110,0.333,-0.850,-0.108,-0.132,1.138,-0.450,0.003
C11,0.778,-1.962,0.508,0.788,-1.990,0.512,1.308,-1.487,0.235,0.028
C12,2.091,-2.475,0.349,2.076,-2.495,0.367,-2.513,-2.118,2.507,0.063
C13,2.444,-3.670,1.024,2.428,-3.653,1.057,-1.986,0.843,0.430,0.030
C14,1.473,-4.307,1.842,1.510,-4.309,1.866,1.805,0.039,-0.443,0.028
C15,0.211,-3.776,2.001,0.220,-3.800,1.987,0.778,-0.540,-0.463,0.013
C16,-0.130,-2.648,1.303,-0.143,-2.643,1.315,-1.802,1.154,0.244,0.016
H17,-2.988,4.913,-1.838,-2.964,4.915,-1.826,0.101,0.109,-0.235,0.000
H18,-4.115,4.768,-0.461,-4.109,4.765,-0.462,0.526,-0.212,-0.195,0.002
H19,-2.464,5.486,-0.218,-2.457,5.409,-0.232,-0.684,-1.481,-0.902,0.061
H20,-1.274,0.954,-0.025,-1.266,0.963,-0.089,0.937,0.744,-0.675,0.029
H21,1.279,2.109,-1.387,1.286,2.081,-1.374,0.971,0.909,-0.690,-0.014
H22,2.142,0.101,-0.015,2.146,0.098,-0.001,0.493,-0.212,0.402,0.004
H23,1.076,-0.525,-2.503,1.098,-0.526,-2.514,-0.144,0.027,-0.071,-0.001
H24,2.773,-2.033,-0.239,2.786,-2.020,-0.293,2.142,1.564,-2.011,0.078
H25,3.435,-4.062,0.951,3.428,-4.046,0.945,0.355,-0.181,-0.138,-0.002
H26,1.778,-5.201,2.366,1.794,-5.208,2.392,-0.148,-0.053,0.043,0.000
H27,-0.478,-4.308,2.612,-0.505,-4.301,2.612,-0.576,-0.037,0.347,0.008
H28,-1.162,-2.250,1.430,-1.137,-2.228,1.403,0.973,-0.157,-0.301,0.014

Sum of the work: 0.574 eV. Energy above the relaxed shape: 0.567 eV

**CS[C@](C)(O)C#N**

atom,x (Å),y (Å),z (Å),x0 (Å),y0 (Å),z0 (Å),Fx (eV/Å),Fy (eV/Å),Fz (eV/Å),work (eV)
C1,-1.918,1.115,0.070,-1.918,1.115,0.070,0.002,-0.048,-0.023,0.000
S2,-0.176,1.345,-0.325,-0.176,1.345,-0.325,0.004,-0.132,0.086,0.000
C3,0.430,-0.352,-0.064,0.430,-0.352,-0.064,-0.478,-0.452,1.568,0.000
C4,1.947,-0.323,-0.209,1.947,-0.323,-0.209,-0.142,-0.095,0.138,0.000
O5,-0.167,-1.272,-0.951,-0.167,-1.272,-0.951,0.025,0.039,0.310,0.000
C6,0.026,-0.820,1.374,0.051,-0.796,1.288,4.346,4.544,-15.686,0.783
N7,-0.247,-1.107,2.360,-0.247,-1.107,2.360,-3.768,-3.948,13.590,0.000
H8,-2.412,2.050,-0.177,-2.412,2.050,-0.177,-0.016,0.019,0.001,0.000
H9,-2.044,0.903,1.129,-2.044,0.903,1.129,0.005,0.005,-0.010,0.000
H10,-2.339,0.312,-0.530,-2.339,0.312,-0.530,0.011,0.024,0.017,0.000
H11,2.202,0.046,-1.201,2.202,0.046,-1.201,-0.017,0.006,-0.002,0.000
H12,2.395,0.325,0.539,2.395,0.325,0.539,0.008,0.014,0.010,0.000
H13,2.330,-1.334,-0.093,2.330,-1.334,-0.093,0.018,-0.006,-0.005,0.000
H14,-0.052,-0.914,-1.837,-0.052,-0.914,-1.837,0.004,0.029,0.007,0.000

Sum of the work: 0.783 eV. Energy above the relaxed shape: 0.729 eV

**C[S@](=O)CC(=C=O)C1CCC1**

atom,x (Å),y (Å),z (Å),x0 (Å),y0 (Å),z0 (Å),Fx (eV/Å),Fy (eV/Å),Fz (eV/Å),work (eV)
C1,2.383,-0.660,2.233,2.388,-0.699,2.222,-0.840,-1.024,-0.766,0.022
S2,1.390,0.804,2.283,1.390,0.786,2.308,-1.404,-0.197,1.384,0.019
O3,0.023,0.340,2.735,0.030,0.357,2.721,1.062,0.429,-0.379,0.010
C4,1.307,1.140,0.540,1.333,1.122,0.509,1.374,-1.439,-1.393,0.052
C5,0.697,0.041,-0.328,0.670,0.060,-0.310,-2.270,2.295,2.369,0.074
C6,1.403,-0.732,-1.041,1.405,-0.742,-1.052,3.659,-3.919,-3.632,0.043
O7,2.071,-1.475,-1.730,2.052,-1.451,-1.714,-1.994,2.217,2.042,0.062
C8,-0.815,-0.079,-0.304,-0.829,-0.061,-0.334,-0.261,0.040,-1.511,0.025
C9,-1.657,1.070,-0.980,-1.652,1.097,-0.952,0.128,2.158,2.855,0.069
C10,-2.616,0.036,-1.451,-2.634,0.031,-1.484,-2.488,-0.437,-2.028,0.057
C11,-1.533,-1.005,-1.351,-1.506,-1.014,-1.341,0.601,-1.227,1.518,0.021
H12,2.483,-1.065,3.222,2.468,-1.073,3.239,-0.096,0.072,0.493,0.005
H13,1.868,-1.401,1.594,1.883,-1.427,1.589,0.139,0.331,0.343,-0.004
H14,3.343,-0.477,1.821,3.376,-0.454,1.834,0.965,0.382,-0.352,0.018
H15,2.364,1.272,0.231,2.363,1.321,0.209,-0.459,0.261,0.209,0.004
H16,0.783,2.059,0.416,0.770,2.055,0.435,-0.462,0.698,-0.044,0.001
H17,-1.176,-0.287,0.684,-1.186,-0.261,0.676,-0.027,-0.004,0.555,-0.002
H18,-2.083,1.889,-0.265,-2.035,1.862,-0.281,0.848,-1.311,-1.280,0.048
H19,-1.067,1.544,-1.754,-1.101,1.566,-1.769,-0.080,0.023,-0.297,0.004
H20,-3.468,-0.180,-0.753,-3.435,-0.157,-0.772,0.892,0.378,-0.532,0.024
H21,-3.052,0.192,-2.496,-3.062,0.183,-2.472,0.404,-0.203,1.414,0.016
H22,-0.931,-1.074,-2.234,-0.927,-1.087,-2.264,0.204,-0.062,-0.633,0.010
H23,-1.792,-2.021,-0.992,-1.761,-2.014,-0.998,0.105,0.539,-0.335,0.005

Sum of the work: 0.584 eV. Energy above the relaxed shape: 0.592 eV

**Nc1ccc([C@H](F)Cl)cc1**

atom,x (Å),y (Å),z (Å),x0 (Å),y0 (Å),z0 (Å),Fx (eV/Å),Fy (eV/Å),Fz (eV/Å),work (eV)
N1,0.163,-2.330,1.917,0.163,-2.330,1.917,0.013,-0.015,-0.035,0.000
C2,0.086,-1.266,1.023,0.086,-1.266,1.023,-0.023,0.022,0.043,0.000
C3,-0.222,0.020,1.481,-0.222,0.020,1.481,-0.008,0.030,0.090,0.000
C4,-0.247,1.091,0.605,-0.247,1.091,0.605,0.028,-0.353,0.223,0.000
C5,0.044,0.905,-0.745,0.044,0.905,-0.745,-0.298,-0.296,1.436,0.000
C6,-0.026,2.075,-1.597,0.017,2.050,-1.694,1.658,-1.025,-5.024,0.292
F7,0.698,3.123,-1.190,0.698,3.123,-1.190,0.178,0.828,0.989,0.000
Cl8,-1.655,2.599,-2.022,-1.655,2.599,-2.022,-0.512,0.230,0.320,0.000
C9,0.356,-0.369,-1.201,0.356,-0.369,-1.201,0.026,0.086,-0.180,0.000
C10,0.376,-1.449,-0.329,0.376,-1.449,-0.329,-0.002,0.055,-0.004,0.000
H11,0.043,-3.239,1.505,0.043,-3.239,1.505,-0.001,0.015,0.004,0.000
H12,-0.385,-2.221,2.753,-0.385,-2.221,2.753,-0.008,0.007,0.015,0.000
H13,-0.440,0.174,2.530,-0.440,0.174,2.530,0.005,-0.019,0.003,0.000
H14,-0.492,2.080,0.968,-0.492,2.080,0.968,-0.009,-0.009,0.003,0.000
H15,0.444,1.798,-2.660,0.444,1.798,-2.660,-1.037,0.404,2.122,0.000
H16,0.586,-0.527,-2.247,0.586,-0.527,-2.247,-0.013,0.033,0.009,0.000
H17,0.626,-2.436,-0.694,0.626,-2.436,-0.694,0.004,0.007,-0.014,0.000

Sum of the work: 0.292 eV. Energy above the relaxed shape: 0.311 eV